## Enthalpies of isomers (calculated, gas phase, 298.15 K)

### C11H13F3N4O4 (±0.9 kcal/mol)

| isomer | ΔH relative to the lowest isomer listed (kcal/mol) |
| --- | --- |
| CC(=O)N[C@@H]1[C@H](NO)[C@@]1(OCc1cnccn1)OC(F)(F)F | 24.9 |
| CCO[C@@H]1CC[C@H]1NC(=O)Oc1cnnc(OC(F)(F)F)n1 | 0.0 |

### C7H9BClN (±0.5 kcal/mol)

| isomer | ΔH relative to the lowest isomer listed (kcal/mol) |
| --- | --- |
| NCBc1ccc(Cl)cc1 | 0.0 |
| ClCBCc1ccncc1 | 0.9 |
| ClCCBc1ccncc1 | 0.9 |

### C11H14ClNO3 (±0.3 kcal/mol)

| isomer | ΔH relative to the lowest isomer listed (kcal/mol) |
| --- | --- |
| CC(=O)N[C@@H](O)[C@H](O)Cc1ccc(Cl)cc1 | 0.0 |
| CC(=O)N[C@@H](O)[C@@H](O)Cc1ccc(Cl)cc1 | 0.5 |

### C10H15FO (±0.2 kcal/mol)

| isomer | ΔH relative to the lowest isomer listed (kcal/mol) |
| --- | --- |
| C=C[C@@H](CF)C[C@@H](C=C)[C@H]1CO1 | 1.3 |
| C=C[C@@H](CF)C[C@H](C=C)[C@@H]1CO1 | 1.1 |
| C=C[C@@H](CF)C[C@@H](C=C)[C@@H]1CO1 | 0.0 |
| C=C[C@@H](CF)C[C@H](C=C)[C@H]1CO1 | 1.3 |